**Bond strengths (calculated, isolated molecules, 298.15 K, some bonds left out, machine-learned potential, ±1.8 kJ/mol)**

CC(C)CC#CCCl:

bond	radicals formed	bond dissociation enthalpy (kJ/mol)
C-C	[CH2]C(C)C + [C]#CCCl	530
C-C	[C]#CCC(C)C + [CH2]Cl	502
C-H	[CH2]C(C)CC#CCCl + [H]	428
C-H	C[C](C)CC#CCCl + [H]	409
C-C	[CH3] + C[CH]CC#CCCl	376
C-H	CC(C)[CH]C#CCCl + [H]	374
C-H	CC(C)CC#C[CH]Cl + [H]	363
C-C	C[CH]C + [CH2]C#CCCl	324
C-Cl	[CH2]C#CCC(C)C + [Cl]	293

CP(C)C1CCN1:

bond	radicals formed	bond dissociation enthalpy (kJ/mol)
C-H	CP(C)C1[CH]CN1 + [H]	418
C-H	[CH2]P(C)C1CCN1 + [H]	410
C-H	CP(C)C1C[CH]N1 + [H]	397
N-H	CP(C)C1CC[N]1 + [H]	386
C-H	CP(C)[C]1CCN1 + [H]	374
C-P	[CH3] + C[P]C1CCN1	314
C-P	C[P]C + [CH]1CCN1	289

O=C(O)C(Br)CO:

bond	radicals formed	bond dissociation enthalpy (kJ/mol)
O-H	[O]C(=O)C(Br)CO + [H]	468
C-O	O=[C]C(Br)CO + [OH]	463
O-H	[O]CC(Br)C(=O)O + [H]	451
C-O	[CH2]C(Br)C(=O)O + [OH]	392
C-H	O=C(O)[C](Br)CO + [H]	389
C-C	O=[C]O + OC[CH]Br	376
C-C	O=C(O)[CH]Br + [CH2]O	345
C-Br	O=C(O)[CH]CO + [Br]	264